Conformers, computed (isolated molecules, atoms numbered as in the SMILES, hydrogens last, ±0.4 kJ/mol)

CC[C@@H]1C(=O)OC[C@H]1P(C)C:

conformer,shape,relative energy (kJ/mol)
1,C1-C2-C3-C4 67°; C7-C8-P9-C10 -62°,0.0
2,C1-C2-C3-C4 -76°; C7-C8-P9-C10 -167°,3.0
3,C1-C2-C3-C4 -171°; C7-C8-P9-C10 175°,4.1
4,C1-C2-C3-C4 64°; C7-C8-P9-C10 -50°,4.3
5,C1-C2-C3-C4 -172°; C7-C8-P9-C10 45°,4.7

CC[C@@H]1C(=O)OC[C@@H]1S(C)(=O)=O:

conformer,shape,relative energy (kJ/mol)
1,C1-C2-C3-C4 -168°; C7-C8-S9-C10 -61°,0.0
2,C1-C2-C3-C4 -74°; C7-C8-S9-C10 -61°,3.3
3,C1-C2-C3-C4 -67°; C7-C8-S9-C10 74°,7.8
4,C1-C2-C3-C4 -67°; C7-C8-S9-C10 -177°,9.6
5,C1-C2-C3-C4 -162°; C7-C8-S9-C10 167°,10.5

CC[C@@H]1C(=O)OC[C@H]1S(C)(=O)=O:

conformer,shape,relative energy (kJ/mol)
1,C1-C2-C3-C4 -173°; C7-C8-S9-C10 59°,0.0
2,C1-C2-C3-C4 -67°; C7-C8-S9-C10 60°,1.0
3,C1-C2-C3-C4 69°; C7-C8-S9-C10 -169°,1.6
4,C1-C2-C3-C4 -76°; C7-C8-S9-C10 -62°,3.2
5,C1-C2-C3-C4 -77°; C7-C8-S9-C10 -176°,4.4

CC[C@@H]1C(=O)OC[C@@H]1c1ccc(C(F)(F)F)cc1:

conformer,shape,relative energy (kJ/mol)
1,C1-C2-C3-C4 -172°; C7-C8-C9-C10 132°; C11-C12-C13-F14 29°,0.0
2,C1-C2-C3-C4 -74°; C7-C8-C9-C10 142°; C11-C12-C13-F14 -154°,2.6
3,C1-C2-C3-C4 -68°; C7-C8-C9-C10 2°; C11-C12-C13-F14 4°,8.9
4,C1-C2-C3-C4 52°; C7-C8-C9-C10 147°; C11-C12-C13-F14 -155°,9.0
5,C1-C2-C3-C4 58°; C7-C8-C9-C10 -178°; C11-C12-C13-F14 -78°,10.4

CC[C@@H]1C(=O)OC[C@H]1c1ccc(C(F)(F)F)cc1:

conformer,shape,relative energy (kJ/mol)
1,C1-C2-C3-C4 -173°; C7-C8-C9-C10 65°; C11-C12-C13-F14 34°,0.0
2,C1-C2-C3-C4 64°; C7-C8-C9-C10 57°; C11-C12-C13-F14 -32°,0.3
3,C1-C2-C3-C4 66°; C7-C8-C9-C10 98°; C11-C12-C13-F14 -32°,3.3
4,C1-C2-C3-C4 -75°; C7-C8-C9-C10 104°; C11-C12-C13-F14 89°,4.2
5,C1-C2-C3-C4 -172°; C7-C8-C9-C10 -144°; C11-C12-C13-F14 153°,4.7

CC[C@@H]1COC(=O)[C@@H]1B(O)O:

conformer,shape,relative energy (kJ/mol)
1,C1-C2-C3-C4 59°; C6-C8-B9-O10 -164°; C8-B9-O10-H21 -177°; C8-B9-O11-H22 -3°; hydrogen bond O11-H···O7 1.91 Å,0.0
2,C1-C2-C3-C4 -175°; C6-C8-B9-O10 36°; C8-B9-O10-H21 -5°; C8-B9-O11-H22 -177°; hydrogen bond O10-H···O7 2.02 Å,9.7
3,C1-C2-C3-C4 60°; C6-C8-B9-O10 -167°; C8-B9-O10-H21 1°; C8-B9-O11-H22 -1°; hydrogen bond O11-H···O7 1.92 Å,15.9